Relaxed molecules, calculated positions (Å). Atoms in no particular order

29
C13H13F2N
H 2.19 -0.91 0.49
H -0.76 -0.76 3.35
H 0.83 1.51 -4.19
C 0.87 -1.27 2.07
C 0.53 0.31 -2.44
F -1.83 -3.03 3.82
H 0.56 4.73 -2.62
H -2.04 -1.23 -0.53
C 1.16 -1.08 0.78
C -0.59 -2.84 3.28
H -0.25 1.49 0.62
C 0.36 2.72 -2.48
C -0.52 -1.50 2.57
H 0.37 -1.83 -1.04
C 0.14 -1.03 -0.32
F 0.29 -2.87 4.32
C -0.01 1.49 -0.44
C 0.05 2.69 -1.12
H 0.94 3.92 -4.01
C -1.55 -1.45 1.48
N 0.37 3.93 -3.19
C 0.22 0.28 -1.08
H -2.58 -1.59 1.78
H 1.67 -1.27 2.80
C -1.25 -1.26 0.20
C 0.60 1.51 -3.14
H 0.72 -0.62 -2.97
H -0.14 3.62 -0.60
H -0.37 -3.68 2.63

SMILES: Nc1ccc([C@H]2C=C[C@H](C(F)F)C=C2)cc1

---

14
C4H8FN
C -0.29 -0.82 -0.37
C -0.16 0.44 -1.17
H -0.15 1.14 1.50
H -0.32 -1.72 -0.97
F 0.66 -0.07 2.88
C -0.37 -0.94 0.95
H 1.03 1.09 -2.71
H -0.46 -1.93 1.38
N 0.97 0.29 -2.09
H 1.84 0.26 -1.57
H -1.28 0.21 2.51
H -1.06 0.57 -1.77
C -0.34 0.17 1.95
H -0.08 1.31 -0.51

SMILES: NC/C=C\CF

---

18
C6H9NOS
H -0.73 1.34 1.05
H 2.35 0.75 0.23
H -0.75 -1.65 0.49
O 0.08 1.47 -2.34
C 2.61 -0.14 0.78
C -2.47 0.38 0.37
H -4.46 -0.61 0.79
H -1.28 1.87 -0.54
S 1.16 -0.83 1.60
C 0.13 -1.11 0.13
N -0.26 0.09 -0.55
C 0.30 0.44 -1.74
H 3.07 -0.88 0.12
C -1.17 1.01 0.11
H 0.66 -1.75 -0.57
H 0.98 -0.33 -2.12
C -3.53 -0.15 0.60
H 3.32 0.12 1.57

SMILES: C#CCN(C=O)CSC

---

16
C4H8BClO2
O 0.07 1.35 -1.72
C 1.36 -0.12 0.95
C 0.25 -1.14 0.68
C 0.24 0.93 1.14
H 2.03 -0.33 1.78
C -0.70 0.02 0.30
H -1.72 -0.10 0.67
H -0.09 1.00 2.17
Cl 0.56 -2.43 -0.52
H -2.00 -1.04 -1.75
H -0.08 -1.64 1.58
H 1.93 0.08 0.05
B -0.73 0.36 -1.25
H -0.02 1.45 -2.68
H 0.44 1.92 0.74
O -1.54 -0.29 -2.14

SMILES: OB(O)[C@@H]1CC[C@@H]1Cl

---

23
C10H11FO
H -0.22 1.69 0.33
F -2.39 2.18 -3.57
C -2.34 0.10 -2.49
H 3.36 -1.69 1.46
C -0.82 1.24 -0.46
C 3.48 -0.63 1.66
H 3.39 -0.08 0.72
H -0.98 3.07 -1.60
O 2.51 -0.18 2.59
H 0.56 0.02 2.99
C -1.23 2.02 -1.53
C -1.91 -0.67 -1.40
H 1.42 -1.20 0.31
C -1.99 1.43 -2.53
C -1.16 -0.11 -0.38
C -0.72 -0.94 0.81
H -2.18 -1.72 -1.36
H -1.01 -1.98 0.63
C 1.22 -0.34 2.22
C 0.75 -0.85 1.08
H 4.45 -0.44 2.11
H -2.92 -0.33 -3.29
H -1.27 -0.62 1.70

SMILES: CO/C=C/Cc1ccc(F)cc1

---

26
C10H9F3O3S
H 1.18 -1.16 -2.12
C -1.80 2.14 -3.42
S 0.74 -0.51 3.08
H 2.49 -2.03 3.49
H 0.24 -2.61 2.13
H 0.11 0.31 -3.81
F -2.19 1.46 -4.50
O 1.69 -1.91 0.17
C -0.19 0.35 -2.78
C 0.04 -1.58 1.83
C 2.43 -1.00 3.16
C -1.20 1.24 -2.38
H -1.03 -1.38 1.87
F -0.92 3.06 -3.84
H 2.88 -0.33 3.89
C -1.60 1.30 -1.06
C 0.66 -1.34 0.46
H -2.37 2.00 -0.76
C 0.40 -0.47 -1.84
H -1.32 0.54 0.91
C -1.02 0.46 -0.12
O 0.10 -0.86 4.32
O 0.67 0.83 2.58
C -0.02 -0.43 -0.50
H 2.89 -0.87 2.19
F -2.87 2.80 -2.96

SMILES: CS(=O)(=O)CC(=O)c1ccc(C(F)(F)F)cc1